Calculated heats of reaction (gas phase, 298.15 K, ±0.6 kcal/mol):

reaction: type | heat of reaction (kcal/mol) | ΔG (kcal/mol) | log10 K
OCOCC(F)(F)F + C -> CCOCO + FC(F)F: exchange of groups with methane | 5.4 | 3.6 | -2.6
OCOCC(F)(F)F -> O=COCC(F)(F)F + [H][H]: loss of hydrogen from the alcohol | 4.8 | -3.7 | 2.7
OCOCC(F)(F)F + ClCl -> OC(Cl)OCC(F)(F)F + Cl: chlorination of a saturated carbon | -32.3 | -31.7 | 23.3
OCOCC(F)(F)F + C -> CC(F)(F)F + COCO: exchange of groups with methane | 0.2 | -1.3 | 0.9
OCOCC(F)(F)F + ClCl -> OCOC(Cl)C(F)(F)F + Cl: chlorination of a saturated carbon | -28.6 | -27.9 | 20.4
CC(C)c1cocc1C=O + O[N+](=O)[O-] -> CC(C)c1coc([N+](=O)[O-])c1C=O + O: nitration of the aromatic ring with nitric acid | -22.4 | -21.2 | 15.6
CC(C)c1cocc1C=O + O[N+](=O)[O-] -> CC(C)c1c(C=O)coc1[N+](=O)[O-] + O: nitration of the aromatic ring with nitric acid | -22.4 | -21.0 | 15.4
CC(C)c1cocc1C=O + ClCl -> CC(C)c1coc(Cl)c1C=O + Cl: chlorination of the aromatic ring | -26.7 | -26.2 | 19.2
CC(C)c1cocc1C=O + C -> CCC + Cc1cocc1C=O: exchange of groups with methane | 4.1 | 1.8 | -1.3
CC(C)c1cocc1C=O + ClCl -> CC(C)(Cl)c1cocc1C=O + Cl: chlorination of a saturated carbon | -31.4 | -30.1 | 22.1
CC(C)c1cocc1C=O + NO -> CC(C)c1cocc1C=NO + O: oxime formation | -12.3 | -11.0 | 8.1
CC(C)c1cocc1C=O + ClCl -> CC(C)c1c(C=O)coc1Cl + Cl: chlorination of the aromatic ring | -26.2 | -25.6 | 18.8
CC(C)c1cocc1C=O + CN -> CN=Cc1cocc1C(C)C + O: imine formation with methylamine | -5.0 | -3.7 | 2.7
COC(=O)CCCCc1ccccc1 + C -> CCCCCc1ccccc1 + COC=O: exchange of groups with methane | 9.7 | 7.6 | -5.6
COC(=O)CCCCc1ccccc1 + ClCl -> COC(=O)CCC(Cl)Cc1ccccc1 + Cl: chlorination of a saturated carbon | -32.7 | -31.2 | 22.9
COC(=O)CCCCc1ccccc1 + O[N+](=O)[O-] -> COC(=O)CCCCc1cccc([N+](=O)[O-])c1 + O: nitration of the aromatic ring with nitric acid | -31.5 | -29.1 | 21.3
COC(=O)CCCCc1ccccc1 + ClCl -> COC(=O)CCCC(Cl)c1ccccc1 + Cl: chlorination of a saturated carbon | -30.0 | -28.4 | 20.8
COC(=O)CCCCc1ccccc1 + O[N+](=O)[O-] -> COC(=O)CCCCc1ccc([N+](=O)[O-])cc1 + O: nitration of the aromatic ring with nitric acid | -31.7 | -29.7 | 21.8
COC(=O)CCCCc1ccccc1 + O -> CO + O=C(O)CCCCc1ccccc1: hydrolysis of the C(=O)-O bond | 4.5 | 3.5 | -2.6
COC(=O)CCCCc1ccccc1 + C -> CCCCC(=O)OC + Cc1ccccc1: exchange of groups with methane | 2.8 | -0.1 | 0.1
COC(=O)CCCCc1ccccc1 + ClCl -> COC(=O)CCCCc1ccccc1Cl + Cl: chlorination of the aromatic ring | -30.6 | -29.2 | 21.4
C=CCC(=O)N=CC(N)=O + Br -> NC(=O)C=NC(=O)CCCBr: addition of hydrogen bromide to the C=C bond | -17.9 | -6.9 | 5.0
C=CCC(=O)N=CC(N)=O + BrBr -> NC(=O)C=NC(=O)CC(Br)CBr: addition of bromine to the C=C bond | -28.8 | -16.5 | 12.1
C=CCC(=O)N=CC(N)=O + O -> C=CCC(=O)N=CC(=O)O + N: hydrolysis of the C(=O)-N bond | 5.0 | 5.5 | -4.0
C=CCC(=O)N=CC(N)=O + O -> NC(=O)C=NC(=O)CCCO: addition of water to the C=C bond | -10.2 | 1.1 | -0.8
C=CCC(=O)N=CC(N)=O + C -> C=C + CCC(=O)N=CC(N)=O: exchange of groups with methane | 3.8 | 2.8 | -2.1
C=CCC(=O)N=CC(N)=O + [H][H] -> C=CCC(=O)NCC(N)=O: hydrogenation of the C=N bond | -37.0 | -27.3 | 20.0
C=CCC(=O)N=CC(N)=O + Cl -> CC(Cl)CC(=O)N=CC(N)=O: addition of hydrogen chloride to the C=C bond | -17.8 | -6.6 | 4.8
C=CCC(=O)N=CC(N)=O + O -> CC(O)CC(=O)N=CC(N)=O: addition of water to the C=C bond | -15.2 | -3.3 | 2.4
C#CCC(O)(O)C1CO1 -> C#CCC(O)=C1CO1 + O: loss of water | 29.3 | 16.9 | -12.4
C#CCC(O)(O)C1CO1 + C -> C#CCC + OC(O)C1CO1: exchange of groups with methane | 8.0 | 5.6 | -4.1
C#CCC(O)(O)C1CO1 + O -> C#CCC(O)(O)C(O)CO: opening of the epoxide with water | -23.1 | -12.2 | 9.0
C#CCC(O)(O)C1CO1 + C -> C#CCC(O)O + CC1CO1: exchange of groups with methane | 7.4 | 4.7 | -3.5
C#CCC(O)(O)C1CO1 + ClCl -> C#CCC(O)(O)C1(Cl)CO1 + Cl: chlorination of a saturated carbon | -29.1 | -28.4 | 20.8
C#CCC(O)(O)C1CO1 + ClCl -> C#CC(Cl)C(O)(O)C1CO1 + Cl: chlorination of a saturated carbon | -24.6 | -24.0 | 17.6
C#CCC(O)(O)C1CO1 + [H][H] -> C=CCC(O)(O)C1CO1: hydrogenation of the C#C bond to C=C | -41.2 | -32.3 | 23.7
C#CCC(O)(O)C1CO1 -> C#CC=C(O)C1CO1 + O: loss of water | 11.6 | -0.1 | 0.1
c1snc2c1CC2 + ClCl -> ClC1Cc2csnc21 + Cl: chlorination of a saturated carbon | -27.8 | -27.5 | 20.1
c1snc2c1CC2 + O[N+](=O)[O-] -> O=[N+]([O-])c1snc2c1CC2 + O: nitration of the aromatic ring with nitric acid | -23.6 | -22.5 | 16.5
c1snc2c1CC2 + ClCl -> ClC1Cc2nscc21 + Cl: chlorination of a saturated carbon | -28.4 | -28.1 | 20.6
c1snc2c1CC2 + ClCl -> Clc1snc2c1CC2 + Cl: chlorination of the aromatic ring | -25.4 | -25.1 | 18.4
CNc1ccncc1O + O[N+](=O)[O-] -> CNc1ccnc([N+](=O)[O-])c1O + O: nitration of the aromatic ring with nitric acid | -34.8 | -33.1 | 24.2
CNc1ccncc1O + ClCl -> CNc1c(O)cncc1Cl + Cl: chlorination of the aromatic ring | -26.2 | -25.5 | 18.7
CNc1ccncc1O + ClCl -> Oc1cnccc1NCCl + Cl: chlorination of a saturated carbon | -31.3 | -30.6 | 22.5
CNc1ccncc1O + ClCl -> CNc1ccnc(Cl)c1O + Cl: chlorination of the aromatic ring | -33.5 | -32.8 | 24.0
CNc1ccncc1O + O[N+](=O)[O-] -> CNc1cc([N+](=O)[O-])ncc1O + O: nitration of the aromatic ring with nitric acid | -30.7 | -29.5 | 21.6
O=C(NCCO)c1cccc(S)c1 + O -> NCCO + O=C(O)c1cccc(S)c1: hydrolysis of the C(=O)-N bond | 5.3 | 3.5 | -2.6
O=C(NCCO)c1cccc(S)c1 + ClCl -> O=C(NCC(O)Cl)c1cccc(S)c1 + Cl: chlorination of a saturated carbon | -35.1 | -33.9 | 24.8
O=C(NCCO)c1cccc(S)c1 + ClCl -> O=C(NC(Cl)CO)c1cccc(S)c1 + Cl: chlorination of a saturated carbon | -32.0 | -31.5 | 23.1
O=C(NCCO)c1cccc(S)c1 + C -> CCNC(=O)c1cccc(S)c1 + CO: exchange of groups with methane | 7.1 | 4.4 | -3.2
O=C(NCCO)c1cccc(S)c1 + ClCl -> O=C(NCCO)c1cc(S)cc(Cl)c1 + Cl: chlorination of the aromatic ring | -28.3 | -27.8 | 20.4
O=C(NCCO)c1cccc(S)c1 -> O=CCNC(=O)c1cccc(S)c1 + [H][H]: loss of hydrogen from the alcohol | 17.9 | 8.7 | -6.4
O=C(NCCO)c1cccc(S)c1 + ClCl -> O=C(NCCO)c1ccc(Cl)c(S)c1 + Cl: chlorination of the aromatic ring | -28.8 | -28.1 | 20.6
O=C(NCCO)c1cccc(S)c1 + O[N+](=O)[O-] -> O=C(NCCO)c1cc(S)ccc1[N+](=O)[O-] + O: nitration of the aromatic ring with nitric acid | -26.3 | -24.7 | 18.1